Proton affinities, computed (gas phase, 298.15 K, machine-learned potential, ±0.6 kcal/mol):

**CC(=O)COC(=O)c1cccc(C)c1**

| ion formed | atom | proton affinity (kcal/mol) |
| --- | --- | --- |
| CC(=O)COC(=[OH+])c1cccc(C)c1 | O | 210.1 |
| CC(=O)C[OH+]C(=O)c1cccc(C)c1 | O | 193.6 |

**CC(=O)COC(=O)c1cccc(N(C)C)c1**

| ion formed | atom | proton affinity (kcal/mol) |
| --- | --- | --- |
| CC(=O)COC(=O)c1cccc([NH+](C)C)c1 | N | 225.0 |
| CC(=O)COC(=[OH+])c1cccc(N(C)C)c1 | O | 213.3 |
| CC(=O)C[OH+]C(=O)c1cccc(N(C)C)c1 | O | 197.4 |

**CC(=O)COC(=O)c1cccc(NC(C)=O)c1**

| ion formed | atom | proton affinity (kcal/mol) |
| --- | --- | --- |
| CC(=O)COC(=O)c1cccc(NC(C)=[OH+])c1 | O | 216.8 |
| CC(=O)COC(=[OH+])c1cccc(NC(C)=O)c1 | O | 210.8 |
| CC(=O)C[OH+]C(=O)c1cccc(NC(C)=O)c1 | O | 196.2 |